Conformers (calculated, isolated molecules, atoms numbered as in the SMILES, hydrogens last, ±0.4 kJ/mol)

Nc1ccc(CC(=O)SC[N+](=O)[O-])cc1

conformer  shape                                                                                          relative energy (kJ/mol)
1          H16-N1-C2-C3 -157°; C4-C5-C6-C7 57°; C5-C6-C7-O8 -114°; C6-C7-S9-C10 -175°; C7-S9-C10-N11 85°  0.00
2          H16-N1-C2-C3 26°; C4-C5-C6-C7 106°; C5-C6-C7-O8 86°; C6-C7-S9-C10 177°; C7-S9-C10-N11 81°      0.35
3          H16-N1-C2-C3 26°; C4-C5-C6-C7 108°; C5-C6-C7-O8 94°; C6-C7-S9-C10 177°; C7-S9-C10-N11 81°      0.38
4          H16-N1-C2-C3 157°; C4-C5-C6-C7 110°; C5-C6-C7-O8 91°; C6-C7-S9-C10 173°; C7-S9-C10-N11 -88°    0.92
5          H16-N1-C2-C3 156°; C4-C5-C6-C7 -94°; C5-C6-C7-O8 -27°; C6-C7-S9-C10 180°; C7-S9-C10-N11 88°    4.23

Nc1ccc(CSC(=O)COC(F)(F)F)cc1

conformer  shape                                                                                       relative energy (kJ/mol)
1          H18-N1-C2-C3 -157°; C4-C5-C6-S7 89°; C5-C6-S7-C8 91°; C6-S7-C8-O9 2°; S7-C8-C10-O11 7°      0.00
2          H18-N1-C2-C3 26°; C4-C5-C6-S7 -103°; C5-C6-S7-C8 81°; C6-S7-C8-O9 8°; S7-C8-C10-O11 -166°   4.67
3          H18-N1-C2-C3 -26°; C4-C5-C6-S7 91°; C5-C6-S7-C8 -90°; C6-S7-C8-O9 0°; S7-C8-C10-O11 -167°   4.95
4          H18-N1-C2-C3 -157°; C4-C5-C6-S7 92°; C5-C6-S7-C8 176°; C6-S7-C8-O9 3°; S7-C8-C10-O11 -165°  7.95

O=C(CB(O)O)SCC(F)(F)F

conformer  shape                                                                                                                   relative energy (kJ/mol)
1          O1-C2-C3-B4 48°; C2-C3-B4-O5 -28°; C3-B4-O5-H15 2°; C3-B4-O6-H16 178°; O1-C2-S7-C8 -2°; hydrogen bond O5-H···O1 2.03 Å  0.00
2          O1-C2-C3-B4 85°; C2-C3-B4-O5 -176°; C3-B4-O5-H15 1°; C3-B4-O6-H16 180°; O1-C2-S7-C8 -1°                                 18.18
3          O1-C2-C3-B4 -85°; C2-C3-B4-O5 3°; C3-B4-O5-H15 179°; C3-B4-O6-H16 -179°; O1-C2-S7-C8 1°                                 26.39
4          O1-C2-C3-B4 -8°; C2-C3-B4-O5 6°; C3-B4-O5-H15 -1°; C3-B4-O6-H16 2°; O1-C2-S7-C8 -180°; hydrogen bond O5-H···O1 1.90 Å   36.43
5          O1-C2-C3-B4 104°; C2-C3-B4-O5 -52°; C3-B4-O5-H15 178°; C3-B4-O6-H16 -179°; O1-C2-S7-C8 -174°                            46.86

O=C(CBr)SCBr

conformer  shape                                                  relative energy (kJ/mol)
1          O1-C2-C3-Br4 -94°; O1-C2-S5-C6 -1°; C2-S5-C6-Br7 -86°  0.00
2          O1-C2-C3-Br4 92°; O1-C2-S5-C6 -5°; C2-S5-C6-Br7 -87°   0.26
3          O1-C2-C3-Br4 -5°; O1-C2-S5-C6 2°; C2-S5-C6-Br7 86°     2.99
4          O1-C2-C3-Br4 88°; O1-C2-S5-C6 -3°; C2-S5-C6-Br7 179°   5.77

O=C(CBr)SCCc1ccccc1

conformer  shape                                                                                     relative energy (kJ/mol)
1          O1-C2-C3-Br4 89°; O1-C2-S5-C6 -5°; C2-S5-C6-C7 -76°; S5-C6-C7-C8 -63°; C6-C7-C8-C9 -79°   0.00
2          O1-C2-C3-Br4 -86°; O1-C2-S5-C6 4°; C2-S5-C6-C7 79°; S5-C6-C7-C8 -178°; C6-C7-C8-C9 81°    0.12
3          O1-C2-C3-Br4 84°; O1-C2-S5-C6 -2°; C2-S5-C6-C7 80°; S5-C6-C7-C8 -178°; C6-C7-C8-C9 84°    1.23
4          O1-C2-C3-Br4 88°; O1-C2-S5-C6 -8°; C2-S5-C6-C7 -105°; S5-C6-C7-C8 58°; C6-C7-C8-C9 -115°  1.83
5          O1-C2-C3-Br4 80°; O1-C2-S5-C6 -2°; C2-S5-C6-C7 79°; S5-C6-C7-C8 59°; C6-C7-C8-C9 70°      3.49

O=C(CBr)SCc1ccc(F)cc1

conformer  shape                                                                  relative energy (kJ/mol)
1          O1-C2-C3-Br4 89°; O1-C2-S5-C6 -6°; C2-S5-C6-C7 -84°; S5-C6-C7-C8 98°   0.00
2          O1-C2-C3-Br4 89°; O1-C2-S5-C6 -6°; C2-S5-C6-C7 -82°; S5-C6-C7-C8 -78°  0.12
3          O1-C2-C3-Br4 84°; O1-C2-S5-C6 0°; C2-S5-C6-C7 87°; S5-C6-C7-C8 84°     0.64
4          O1-C2-C3-Br4 85°; O1-C2-S5-C6 -3°; C2-S5-C6-C7 -177°; S5-C6-C7-C8 83°  4.16
5          O1-C2-C3-Br4 83°; O1-C2-S5-C6 -2°; C2-S5-C6-C7 173°; S5-C6-C7-C8 92°   4.33